## Dissociation curves, computed (gas phase, molecules kept rigid in the shapes that they have in contact, zero with the same shapes far apart, ±0.004 eV)

### C/C=C/C(C)C and C#N, C···C

distance (Å)  energy (eV)
3.14          -0.077
3.34          -0.140
3.54          -0.154
3.74          -0.146
3.94          -0.129
4.24          -0.101
4.54          -0.076
5.04          -0.047
5.54          -0.030
6.54          -0.013
7.54          -0.007
9.54          -0.002

### N#Cc1ccccc1 and NO, N···H

distance (Å)  energy (eV)
1.60          -0.046
1.80          -0.177
2.00          -0.207
2.20          -0.194
2.40          -0.167
2.70          -0.124
3.00          -0.090
3.50          -0.053
4.00          -0.032
5.00          -0.013
6.00          -0.006
8.00          -0.002

### S=CCS and CC(N)=O, S···O

distance (Å)  energy (eV)
2.94          -0.151
3.14          -0.275
3.34          -0.303
3.54          -0.286
3.74          -0.250
4.04          -0.191
4.34          -0.139
4.84          -0.079
5.34          -0.044
6.34          -0.014
7.34          -0.003
9.34          0.001